Bond dissociation enthalpy by substituent (calculated, gas phase, 298.15 K, ±0.02 eV)

substituent: molecule | product | bond dissociation enthalpy (eV)
dimethylamino: CN(C)c1cccnc1C(=O)OO | CN(C)c1[c]ccnc1C(=O)OO + [H] | 4.848
acetyl: CC(=O)c1cccnc1C(=O)OO | CC(=O)c1[c]ccnc1C(=O)OO + [H] | 4.849
H: O=C(OO)c1ccccn1 | O=C(OO)c1c[c]ccn1 + [H] | 4.887
methylthio: CSc1cccnc1C(=O)OO | CSc1[c]ccnc1C(=O)OO + [H] | 4.917
carboxy: O=C(O)c1cccnc1C(=O)OO | O=C(O)c1[c]ccnc1C(=O)OO + [H] | 4.937
ethynyl: C#Cc1cccnc1C(=O)OO | C#Cc1[c]ccnc1C(=O)OO + [H] | 4.948
methoxycarbonyl: COC(=O)c1cccnc1C(=O)OO | COC(=O)c1[c]ccnc1C(=O)OO + [H] | 4.952
nitro: O=C(OO)c1ncccc1[N+](=O)[O-] | O=C(OO)c1ncc[c]c1[N+](=O)[O-] + [H] | 5.018

phenyl: CSc1cccc(C(=O)NCc2ccccc2)c1 | CSc1cccc(C([NH])=O)c1 + [CH2]c1ccccc1 | 3.572
cyano: CSc1cccc(C(=O)NCC#N)c1 | CSc1cccc(C([NH])=O)c1 + [CH2]C#N | 3.629
carboxy: CSc1cccc(C(=O)NCC(=O)O)c1 | CSc1cccc(C([NH])=O)c1 + [CH2]C(=O)O | 3.941
amino: CSc1cccc(C(=O)NCN)c1 | CSc1cccc(C([NH])=O)c1 + [CH2]N | 3.945
cyclopropyl: CSc1cccc(C(=O)NCC2CC2)c1 | CSc1cccc(C([NH])=O)c1 + [CH2]C1CC1 | 3.995
H: CNC(=O)c1cccc(SC)c1 | [CH3] + CSc1cccc(C([NH])=O)c1 | 4.047
aminomethyl: CSc1cccc(C(=O)NCCN)c1 | CSc1cccc(C([NH])=O)c1 + [CH2]CN | 4.206
fluoro: CSc1cccc(C(=O)NCF)c1 | CSc1cccc(C([NH])=O)c1 + [CH2]F | 4.220